Isomers of C8H16N2 (computed, gas phase, 298.15 K, ±0.8 kJ/mol):

{"isomer": "C1CNCC[C@@H]2NC[C@@H]2C1", "delta_h_relative_to_the_lowest_isomer_listed_kj_per_mol": 0.0}
{"isomer": "C1CNCC[C@@H]2NC[C@H]2C1", "delta_h_relative_to_the_lowest_isomer_listed_kj_per_mol": 3.8}